Calculated proton affinities of CCNc1cccc(N(C)C)c1 (isolated molecules, 298.15 K, ±0.02 eV)

{"ion_formed": "CCNc1cccc([NH+](C)C)c1", "atom": "N", "proton_affinity_ev": 10.028}
{"ion_formed": "CC[NH2+]c1cccc(N(C)C)c1", "atom": "N", "proton_affinity_ev": 9.861}